## Conformers (computed, isolated molecules, atoms numbered as in the SMILES, hydrogens last, ±0.4 kJ/mol)

### CCC(C)(C)CCl

| conformer | shape | energy above the lowest (kJ/mol) |
| --- | --- | --- |
| 1 | C1-C2-C3-C4 -177°; C2-C3-C6-Cl7 -58° | 0.00 |
| 2 | C1-C2-C3-C4 -61°; C2-C3-C6-Cl7 180° | 2.20 |
| 3 | C1-C2-C3-C4 -179°; C2-C3-C6-Cl7 178° | 3.26 |
| 4 | C1-C2-C3-C4 62°; C2-C3-C6-Cl7 76° | 10.31 |

### CC(=O)OC[C@@H](CC=O)OC(F)(F)F

| conformer | shape | energy above the lowest (kJ/mol) |
| --- | --- | --- |
| 1 | C1-C2-O4-C5 -177°; C2-O4-C5-C6 82°; O4-C5-C6-C7 55°; C5-C6-C7-C8 -85°; C6-C7-C8-O9 -8° | 0.00 |
| 2 | C1-C2-O4-C5 -180°; C2-O4-C5-C6 176°; O4-C5-C6-C7 172°; C5-C6-C7-C8 -75°; C6-C7-C8-O9 -2° | 0.41 |
| 3 | C1-C2-O4-C5 178°; C2-O4-C5-C6 -76°; O4-C5-C6-C7 177°; C5-C6-C7-C8 60°; C6-C7-C8-O9 -108° | 2.26 |
| 4 | C1-C2-O4-C5 177°; C2-O4-C5-C6 101°; O4-C5-C6-C7 -57°; C5-C6-C7-C8 -164°; C6-C7-C8-O9 15° | 2.76 |
| 5 | C1-C2-O4-C5 -177°; C2-O4-C5-C6 -105°; O4-C5-C6-C7 71°; C5-C6-C7-C8 -168°; C6-C7-C8-O9 17° | 5.18 |

### CS(=O)(=O)c1nc(-c2ccccc2)co1

| conformer | shape | energy above the lowest (kJ/mol) |
| --- | --- | --- |
| 1 | C1-S2-C5-N6 0°; N6-C7-C8-C9 1° | 0.00 |
| 2 | C1-S2-C5-N6 -179°; N6-C7-C8-C9 0° | 10.92 |

### C=C(C)CC(=O)/C=C(/O)S(C)(=O)=O

| conformer | shape | energy above the lowest (kJ/mol) |
| --- | --- | --- |
| 1 | C1-C2-C4-C5 118°; C2-C4-C5-O6 119°; C4-C5-C7-C8 151°; C7-C8-O9-H22 170°; C7-C8-S10-C11 77°; hydrogen bond O9-H···O13 1.89 Å | 0.00 |
| 2 | C1-C2-C4-C5 112°; C2-C4-C5-O6 103°; C4-C5-C7-C8 -160°; C7-C8-O9-H22 -173°; C7-C8-S10-C11 -73°; hydrogen bond O9-H···O12 1.87 Å | 3.40 |
| 3 | C1-C2-C4-C5 -112°; C2-C4-C5-O6 5°; C4-C5-C7-C8 156°; C7-C8-O9-H22 172°; C7-C8-S10-C11 75°; hydrogen bond O9-H···O13 1.87 Å | 4.74 |

### CP(C)[P@@H]CC(F)(F)F

| conformer | shape | energy above the lowest (kJ/mol) |
| --- | --- | --- |
| 1 | C1-P2-P4-C5 -154°; P2-P4-C5-C6 -90°; P4-C5-C6-F7 179° | 0.00 |
| 2 | C1-P2-P4-C5 -92°; P2-P4-C5-C6 59°; P4-C5-C6-F7 -67° | 0.18 |
| 3 | C1-P2-P4-C5 90°; P2-P4-C5-C6 173°; P4-C5-C6-F7 61° | 1.68 |
| 4 | C1-P2-P4-C5 74°; P2-P4-C5-C6 179°; P4-C5-C6-F7 -59° | 3.34 |
| 5 | C1-P2-P4-C5 -13°; P2-P4-C5-C6 -93°; P4-C5-C6-F7 -177° | 3.74 |

### C[C@H]1C=C[C@H](OC(F)(F)F)C=C1

| conformer | shape | energy above the lowest (kJ/mol) |
| --- | --- | --- |
| 1 | C4-C5-O6-C7 102°; C5-O6-C7-F8 64° | 0.00 |
| 2 | C4-C5-O6-C7 -80°; C5-O6-C7-F8 -76° | 8.21 |